Bond strengths, calculated (gas phase, 298.15 K, from a machine-learned potential, ±0.5 kcal/mol)

**NC(CC(O)C1CCCCC1)Oc1cnc2c(F)cccc2c1**

bond: radicals formed; bond dissociation enthalpy (kcal/mol)
C-O: N[CH]CC(O)C1CCCCC1 + [O]c1cnc2c(F)cccc2c1; 66.9
C-C: NC(C[CH]O)Oc1cnc2c(F)cccc2c1 + [CH]1CCCCC1; 83.3
C-C: [CH2]C(N)Oc1cnc2c(F)cccc2c1 + O[CH]C1CCCCC1; 89.4
C-C: N[CH]Oc1cnc2c(F)cccc2c1 + [CH2]C(O)C1CCCCC1; 89.7
C-N: amino radical ([NH2]) + OC(C[CH]Oc1cnc2c(F)cccc2c1)C1CCCCC1; 91.5
C-H: NC(C[C](O)C1CCCCC1)Oc1cnc2c(F)cccc2c1 + hydrogen atom ([H]); 94.0
C-H: N[C](CC(O)C1CCCCC1)Oc1cnc2c(F)cccc2c1 + hydrogen atom ([H]); 95.8
C-O: NC(C[CH]C1CCCCC1)Oc1cnc2c(F)cccc2c1 + hydroxyl radical ([OH]); 97.1
C-H: NC(CC(O)[C]1CCCCC1)Oc1cnc2c(F)cccc2c1 + hydrogen atom ([H]); 97.5
C-H: NC(CC(O)C1C[CH]CCC1)Oc1cnc2c(F)cccc2c1 + hydrogen atom ([H]); 98.9
C-H: NC(CC(O)C1CC[CH]CC1)Oc1cnc2c(F)cccc2c1 + hydrogen atom ([H]); 99.1
C-H: NC(CC(O)C1[CH]CCCC1)Oc1cnc2c(F)cccc2c1 + hydrogen atom ([H]); 99.1
C-H: NC([CH]C(O)C1CCCCC1)Oc1cnc2c(F)cccc2c1 + hydrogen atom ([H]); 101.6
C-O: NC([O])CC(O)C1CCCCC1 + Fc1cccc2c[c]cnc12; 102.7
N-H: [NH]C(CC(O)C1CCCCC1)Oc1cnc2c(F)cccc2c1 + hydrogen atom ([H]); 102.9
C-H: NC(CC(O)C1CCCCC1)Oc1[c]nc2c(F)cccc2c1 + hydrogen atom ([H]); 106.4
O-H: NC(CC([O])C1CCCCC1)Oc1cnc2c(F)cccc2c1 + hydrogen atom ([H]); 107.4
C-H: NC(CC(O)C1CCCCC1)Oc1[c]c2cccc(F)c2nc1 + hydrogen atom ([H]); 111.8
C-H: NC(CC(O)C1CCCCC1)Oc1cnc2c(F)c[c]cc2c1 + hydrogen atom ([H]); 113.2
C-H: NC(CC(O)C1CCCCC1)Oc1cnc2c(F)cc[c]c2c1 + hydrogen atom ([H]); 113.7
C-H: NC(CC(O)C1CCCCC1)Oc1cnc2c(F)[c]ccc2c1 + hydrogen atom ([H]); 115.6
C-F: NC(CC(O)C1CCCCC1)Oc1cnc2[c]cccc2c1 + fluorine atom ([F]); 125.9

**CC(=O)NC1CCN(S(C)(=O)=O)CC1**

N-S: CC(=O)NC1CC[N]CC1 + C[S](=O)=O; 73.0
C-S: CC(=O)NC1CCN([S](=O)=O)CC1 + methyl radical ([CH3]); 73.8
C-C: methyl radical ([CH3]) + CS(=O)(=O)N1CCC(N[C]=O)CC1; 88.7
C-H: CC(=O)NC1C[CH]N(S(C)(=O)=O)CC1 + hydrogen atom ([H]); 94.5
C-H: CC(=O)N[C]1CCN(S(C)(=O)=O)CC1 + hydrogen atom ([H]); 95.4
C-N: CC([NH])=O + CS(=O)(=O)N1CC[CH]CC1; 96.6
C-N: acetyl radical (C[C]=O) + CS(=O)(=O)N1CCC([NH])CC1; 97.1
C-H: [CH2]C(=O)NC1CCN(S(C)(=O)=O)CC1 + hydrogen atom ([H]); 98.5
C-H: CC(=O)NC1[CH]CN(S(C)(=O)=O)CC1 + hydrogen atom ([H]); 102.0
C-H: [CH2]S(=O)(=O)N1CCC(NC(C)=O)CC1 + hydrogen atom ([H]); 103.5
N-H: CC(=O)[N]C1CCN(S(C)(=O)=O)CC1 + hydrogen atom ([H]); 107.9

**COS(=O)(=O)c1cccc(Oc2ccccc2)c1**

O-S: methoxy radical (C[O]) + O=[S](=O)c1cccc(Oc2ccccc2)c1; 80.3
C-O: COS(=O)(=O)c1c[c]ccc1 + phenoxy radical ([O]c1ccccc1); 81.6
C-O: COS(=O)(=O)c1cccc([O])c1 + phenyl radical ([c]1ccccc1); 83.1
C-O: methyl radical ([CH3]) + [O]S(=O)(=O)c1cccc(Oc2ccccc2)c1; 86.7
C-S: CO[S](=O)=O + [c]1cccc(Oc2ccccc2)c1; 88.8
C-H: [CH2]OS(=O)(=O)c1cccc(Oc2ccccc2)c1 + hydrogen atom ([H]); 100.5
C-H: COS(=O)(=O)c1cccc(Oc2c[c]ccc2)c1 + hydrogen atom ([H]); 113.0
C-H: COS(=O)(=O)c1c[c]cc(Oc2ccccc2)c1 + hydrogen atom ([H]); 113.3
C-H: COS(=O)(=O)c1cccc(Oc2cc[c]cc2)c1 + hydrogen atom ([H]); 113.6
C-H: COS(=O)(=O)c1cccc(Oc2[c]cccc2)c1 + hydrogen atom ([H]); 113.9
C-H: COS(=O)(=O)c1cc[c]c(Oc2ccccc2)c1 + hydrogen atom ([H]); 115.2
C-H: COS(=O)(=O)c1[c]c(Oc2ccccc2)ccc1 + hydrogen atom ([H]); 115.3
C-H: COS(=O)(=O)c1[c]ccc(Oc2ccccc2)c1 + hydrogen atom ([H]); 115.7

**CSCC(=O)CN[N+](=O)[O-]**

N-N: CSCC(=O)C[NH] + O=[N+][O-]; 50.6
C-S: C[S] + [CH2]C(=O)CN[N+](=O)[O-]; 68.2
C-S: methyl radical ([CH3]) + O=C(C[S])CN[N+](=O)[O-]; 75.8
C-C: CSC[C]=O + [CH2]N[N+](=O)[O-]; 79.0
C-C: [CH2]SC + O=[C]CN[N+](=O)[O-]; 79.3
C-H: CSCC(=O)[CH]N[N+](=O)[O-] + hydrogen atom ([H]); 84.0
C-H: CS[CH]C(=O)CN[N+](=O)[O-] + hydrogen atom ([H]); 85.0
C-N: [CH2]C(=O)CSC + [NH][N+](=O)[O-]; 85.0
C-H: [CH2]SCC(=O)CN[N+](=O)[O-] + hydrogen atom ([H]); 95.0
N-H: CSCC(=O)C[N][N+](=O)[O-] + hydrogen atom ([H]); 103.7

**CC(C)(C)C=CC(C#N)C=O**

C-C: CC(C)(C)C=C[CH]C#N + formyl radical ([CH]=O); 60.8
C-C: methyl radical ([CH3]) + C[C](C)C=CC(C#N)C=O; 73.1
C-H: CC(C)(C)C=C[C](C#N)C=O + hydrogen atom ([H]); 73.5
C-C: [CH]=CC(C)(C)C + N#C[CH]C=O; 88.5
C-H: CC(C)(C)C=CC([C]=O)C#N + hydrogen atom ([H]); 90.9
C-C: CC(C)(C)C=C[CH]C=O + [C]#N; 95.9
C-C: tert-butyl radical (C[C](C)C) + [CH]=CC(C#N)C=O; 100.3
C-H: [CH2]C(C)(C)C=CC(C#N)C=O + hydrogen atom ([H]); 102.5
C-H: CC(C)(C)[C]=CC(C#N)C=O + hydrogen atom ([H]); 109.1
C-H: CC(C)(C)C=[C]C(C#N)C=O + hydrogen atom ([H]); 111.0

**NCC(=O)C1CCCC1**

C-H: N[CH]C(=O)C1CCCC1 + hydrogen atom ([H]); 76.5
C-C: [CH2]N + O=[C]C1CCCC1; 77.2
C-C: NC[C]=O + [CH]1CCCC1; 80.4
C-N: amino radical ([NH2]) + [CH2]C(=O)C1CCCC1; 80.9
C-H: NCC(=O)[C]1CCCC1 + hydrogen atom ([H]); 86.7
C-H: NCC(=O)C1[CH]CCC1 + hydrogen atom ([H]); 96.3
C-H: NCC(=O)C1C[CH]CC1 + hydrogen atom ([H]); 97.2
N-H: [NH]CC(=O)C1CCCC1 + hydrogen atom ([H]); 100.2

**N#Cc1nc(CN)cs1**

C-N: [CH2]c1csc(C#N)n1 + amino radical ([NH2]); 75.3
C-H: N#Cc1nc([CH]N)cs1 + hydrogen atom ([H]); 79.8
N-H: N#Cc1nc(C[NH])cs1 + hydrogen atom ([H]); 99.5
C-C: N#Cc1n[c]cs1 + [CH2]N; 100.2
C-H: N#Cc1nc(CN)[c]s1 + hydrogen atom ([H]); 118.8
C-C: [C]#N + NCc1cs[c]n1; 127.7

**COC(O)(CO)CCCl**

C-Cl: [CH2]CC(O)(CO)OC + chlorine atom ([Cl]); 83.2
C-O: methyl radical ([CH3]) + [O]C(O)(CO)CCCl; 83.4
C-C: CO[C](O)CCCl + [CH2]O; 86.6
C-C: [CH2]C(O)(CO)OC + [CH2]Cl; 88.3
C-C: CO[C](O)CO + [CH2]CCl; 88.8
C-O: methoxy radical (C[O]) + OC[C](O)CCCl; 89.2
C-H: [CH2]OC(O)(CO)CCCl + hydrogen atom ([H]); 96.5
C-H: COC(O)([CH]O)CCCl + hydrogen atom ([H]); 96.7
C-O: [CH2]C(O)(CCCl)OC + hydroxyl radical ([OH]); 96.7
C-H: COC(O)(CO)C[CH]Cl + hydrogen atom ([H]); 96.9
C-H: COC(O)([CH]CCl)CO + hydrogen atom ([H]); 98.0
C-O: CO[C](CO)CCCl + hydroxyl radical ([OH]); 102.1
O-H: COC([O])(CO)CCCl + hydrogen atom ([H]); 106.6
O-H: COC(O)(C[O])CCCl + hydrogen atom ([H]); 106.8